Electron affinities of radicals (computed, isolated molecules, 298.15 K, ±2 kJ/mol)

| radical | anion | electron affinity (kJ/mol) |
| --- | --- | --- |
| CSC[N]c1cccc(C(F)(F)F)c1 | CSC[N-]c1cccc(C(F)(F)F)c1 | 230 |
| CN(CC(F)(F)F)C(=O)[CH]C(C)(C)C | CN(CC(F)(F)F)C(=O)[CH-]C(C)(C)C | 189 |
| CP(C)[N]Cc1ccccc1N | CP(C)[N-]Cc1ccccc1N | 176 |
| CP(C)NCc1ccccc1[NH] | CP(C)NCc1ccccc1[NH-] | 192 |
| CC(C)(C)C1C[C](C(N)=O)CO1 | CC(C)(C)C1C[C-](C(N)=O)CO1 | 148 |
| CC(C)(C)C1CC(C([NH])=O)CO1 | CC(C)(C)C1CC(C([NH-])=O)CO1 | 301 |
| [CH2]C(=O)c1ccc2cc(SC)oc2c1 | [CH2-]C(=O)c1ccc2cc(SC)oc2c1 | 210 |
| [C]#CCC(O)CC(=O)CCC(C)=O | [C-]#CCC(O)CC(=O)CCC(C)=O | 339 |
| C#CCC([O])CC(=O)CCC(C)=O | C#CCC([O-])CC(=O)CCC(C)=O | 266 |
| C#CCC(O)[CH]C(=O)CCC(C)=O | C#CCC(O)[CH-]C(=O)CCC(C)=O | 247 |
| C#CCC(O)CC(=O)[CH]CC(C)=O | C#CCC(O)CC(=O)[CH-]CC(C)=O | 268 |
| C#CCC(O)CC(=O)C[CH]C(C)=O | C#CCC(O)CC(=O)C[CH-]C(C)=O | 254 |
| C#CCC(O)CC(=O)CCC([CH2])=O | C#CCC(O)CC(=O)CCC([CH2-])=O | 250 |
| C=CCC([O])(O)CC1CO1 | C=CCC([O-])(O)CC1CO1 | 273 |
| Cc1cccc(C(C)(C)C)c1[O] | Cc1cccc(C(C)(C)C)c1[O-] | 220 |